**Conformers of CN(C)c1coc(O)n1 (calculated, isolated molecules, atoms numbered as in the SMILES, hydrogens last, ±0.004 eV)**

conformer,shape,ΔE (eV)
1,C1-N2-C4-C5 9°; O6-C7-O8-H17 179°,0.000
2,C1-N2-C4-C5 -9°; O6-C7-O8-H17 1°,0.081